Bonds broken and formed, computed (gas phase, 298.15 K, bond dissociation enthalpies in kcal/mol, machine-learned potential, ±0.5 kcal/mol)

CC#CC(=O)CC(=O)O + O -> O=C(O)CO + CC#CC=O; broken C-C in CC#CC(=O)CC(=O)O 76.9, O-H in O 118.6; formed C-O in O=C(O)CO 90.6, C-H in CC#CC=O 87.8; ΔH 195.5 - 178.4 = 17.1 kcal/mol

CC(=O)C(=O)CC(=O)N(C)C + F -> CC(=O)F + CN(C)C(=O)CC=O; broken C-C in CC(=O)C(=O)CC(=O)N(C)C 75.8, F-H in F 136.3; formed C-F in CC(=O)F 121.7, C-H in CN(C)C(=O)CC=O 89.7; ΔH 212.1 - 211.4 = 0.7 kcal/mol

CC(=O)CC(=O)C1CC1 + F -> O=C(CF)C1CC1 + CC=O; broken C-C in CC(=O)CC(=O)C1CC1 77.0, F-H in F 136.3; formed C-F in O=C(CF)C1CC1 104.1, C-H in CC=O 89.1; ΔH 213.3 - 193.2 = 20.1 kcal/mol

CC(=O)CC(=O)CC(=O)B(O)O + S -> O=C(S)CC(=O)B(O)O + CC(C)=O; broken C-C in CC(=O)CC(=O)CC(=O)B(O)O 77.8, S-H in S 90.9; formed C-S in O=C(S)CC(=O)B(O)O 72.9, C-H in CC(C)=O 96.4; ΔH 168.7 - 169.3 = -0.6 kcal/mol

CC(=O)CC(=O)CC(=O)c1ccc(Cl)cc1 + BrBr -> CC(=O)CC(=O)CC(=O)Br + Clc1ccc(Br)cc1; broken C-C in CC(=O)CC(=O)CC(=O)c1ccc(Cl)cc1 99.2, Br-Br in BrBr 46.0; formed C-Br in CC(=O)CC(=O)CC(=O)Br 68.4, C-Br in Clc1ccc(Br)cc1 82.1; ΔH 145.2 - 150.5 = -5.3 kcal/mol